Enthalpies of homolysis, calculated (gas phase, 298.15 K, ±0.6 kcal/mol):

**C=CC(CC(C=C)S(C)=O)C(=O)OC**

bond	radicals formed	enthalpy of homolysis (kcal/mol)
C-S	C=C[CH]CC(C=C)C(=O)OC + C[S]=O	40.8
C-S	C=CC(CC(C=C)C(=O)OC)[S]=O + methyl radical, [CH3]	54.4
C-C	C=C[CH]C(=O)OC + [CH2]C(C=C)S(C)=O	69.3
C-C	[CH2]C(C=C)C(=O)OC + C=C[CH]S(C)=O	76.4
C-C	C=C[CH]CC(C=C)S(C)=O + CO[C]=O	77.3
C-H	C=C[C](CC(C=C)S(C)=O)C(=O)OC + hydrogen atom, [H]	78.3
C-H	C=C[C](CC(C=C)C(=O)OC)S(C)=O + hydrogen atom, [H]	86.3
C-O	C=CC(CC(C=C)S(C)=O)C([O])=O + methyl radical, [CH3]	87.9
C-C	vinyl radical, [CH]=C + C=CC(C[CH]C(=O)OC)S(C)=O	93.1
C-H	C=CC([CH]C(C=C)S(C)=O)C(=O)OC + hydrogen atom, [H]	97.5
C-C	C=CC(C[CH]S(C)=O)C(=O)OC + vinyl radical, [CH]=C	98.0
C-H	[CH2]OC(=O)C(C=C)CC(C=C)S(C)=O + hydrogen atom, [H]	99.3
C-O	C=CC([C]=O)CC(C=C)S(C)=O + methoxy radical, C[O]	100.2
C-H	[CH2]S(=O)C(C=C)CC(C=C)C(=O)OC + hydrogen atom, [H]	101.1
C-H	C=[C]C(CC(C=C)C(=O)OC)S(C)=O + hydrogen atom, [H]	108.7
C-H	C=[C]C(CC(C=C)S(C)=O)C(=O)OC + hydrogen atom, [H]	108.9
C-H	[CH]=CC(CC(C=C)S(C)=O)C(=O)OC + hydrogen atom, [H]	111.1
C-H	[CH]=CC(CC(C=C)C(=O)OC)S(C)=O + hydrogen atom, [H]	111.5

**C=CC(CC(C=C)S(C)=O)OC(F)(F)F**

bond	radicals formed	enthalpy of homolysis (kcal/mol)
C-S	C=C[CH]CC(C=C)OC(F)(F)F + C[S]=O	41.0
C-S	C=CC(CC(C=C)[S]=O)OC(F)(F)F + methyl radical, [CH3]	55.9
C-C	C=C[CH]OC(F)(F)F + [CH2]C(C=C)S(C)=O	75.2
C-C	[CH2]C(C=C)OC(F)(F)F + C=C[CH]S(C)=O	78.4
C-H	C=C[C](CC(C=C)OC(F)(F)F)S(C)=O + hydrogen atom, [H]	84.6
C-O	C=C[CH]CC(C=C)S(C)=O + [O]C(F)(F)F	85.3
C-H	C=C[C](CC(C=C)S(C)=O)OC(F)(F)F + hydrogen atom, [H]	86.7
C-C	C=CC(C[CH]S(C)=O)OC(F)(F)F + vinyl radical, [CH]=C	99.1
C-H	C=CC([CH]C(C=C)S(C)=O)OC(F)(F)F + hydrogen atom, [H]	99.3
C-C	vinyl radical, [CH]=C + C=CC(C[CH]OC(F)(F)F)S(C)=O	101.2
C-H	[CH2]S(=O)C(C=C)CC(C=C)OC(F)(F)F + hydrogen atom, [H]	102.0
C-O	C=CC([O])CC(C=C)S(C)=O + F[C](F)F	106.2
C-H	C=[C]C(CC(C=C)OC(F)(F)F)S(C)=O + hydrogen atom, [H]	109.9
C-H	C=[C]C(CC(C=C)S(C)=O)OC(F)(F)F + hydrogen atom, [H]	111.1
C-H	[CH]=CC(CC(C=C)OC(F)(F)F)S(C)=O + hydrogen atom, [H]	112.2
C-H	[CH]=CC(CC(C=C)S(C)=O)OC(F)(F)F + hydrogen atom, [H]	112.6
C-F	C=CC(CC(C=C)S(C)=O)O[C](F)F + fluorine atom, [F]	128.5

**C=CC(CC(C=C)[N+](=O)[O-])c1ccccc1**

bond	radicals formed	enthalpy of homolysis (kcal/mol)
C-N	C=C[CH]CC(C=C)c1ccccc1 + O=[N+][O-]	49.1
C-C	C=C[CH]c1ccccc1 + [CH2]C(C=C)[N+](=O)[O-]	69.9
C-C	[CH2]C(C=C)c1ccccc1 + C=C[CH][N+](=O)[O-]	77.0
C-H	C=C[C](CC(C=C)[N+](=O)[O-])c1ccccc1 + hydrogen atom, [H]	80.5
C-H	C=C[C](CC(C=C)c1ccccc1)[N+](=O)[O-] + hydrogen atom, [H]	84.3
C-C	C=C[CH]CC(C=C)[N+](=O)[O-] + phenyl radical, [c]1ccccc1	88.9
C-C	vinyl radical, [CH]=C + C=CC(C[CH]c1ccccc1)[N+](=O)[O-]	89.4
C-C	C=CC(C[CH][N+](=O)[O-])c1ccccc1 + vinyl radical, [CH]=C	97.6
C-H	C=CC([CH]C(C=C)[N+](=O)[O-])c1ccccc1 + hydrogen atom, [H]	100.5
C-H	C=[C]C(CC(C=C)[N+](=O)[O-])c1ccccc1 + hydrogen atom, [H]	108.5
C-H	C=[C]C(CC(C=C)c1ccccc1)[N+](=O)[O-] + hydrogen atom, [H]	110.9
C-H	[CH]=CC(CC(C=C)[N+](=O)[O-])c1ccccc1 + hydrogen atom, [H]	111.4
C-H	C=CC(CC(C=C)[N+](=O)[O-])c1[c]cccc1 + hydrogen atom, [H]	112.0
C-H	[CH]=CC(CC(C=C)c1ccccc1)[N+](=O)[O-] + hydrogen atom, [H]	112.2
C-H	C=CC(CC(C=C)[N+](=O)[O-])c1c[c]ccc1 + hydrogen atom, [H]	112.5
C-H	C=CC(CC(C=C)[N+](=O)[O-])c1cc[c]cc1 + hydrogen atom, [H]	112.9

**C=CC(CC(C=C)[Si](C)(C)C)Oc1ccccc1**

bond	radicals formed	enthalpy of homolysis (kcal/mol)
C-O	C=C[CH]CC(C=C)[Si](C)(C)C + phenoxy radical, [O]c1ccccc1	54.8
C-C	C=C[CH]Oc1ccccc1 + [CH2]C(C=C)[Si](C)(C)C	71.7
C-C	[CH2]C(C=C)Oc1ccccc1 + C=C[CH][Si](C)(C)C	75.6
C-Si	C=C[CH]CC(C=C)Oc1ccccc1 + C[Si](C)C	75.7
C-H	C=C[C](CC(C=C)[Si](C)(C)C)Oc1ccccc1 + hydrogen atom, [H]	81.9
C-H	C=C[C](CC(C=C)Oc1ccccc1)[Si](C)(C)C + hydrogen atom, [H]	84.2
C-Si	C=CC(CC(C=C)[Si](C)C)Oc1ccccc1 + methyl radical, [CH3]	92.9
C-C	C=CC(C[CH][Si](C)(C)C)Oc1ccccc1 + vinyl radical, [CH]=C	97.0
C-C	vinyl radical, [CH]=C + C=CC(C[CH]Oc1ccccc1)[Si](C)(C)C	98.0
C-H	C=CC([CH]C(C=C)[Si](C)(C)C)Oc1ccccc1 + hydrogen atom, [H]	98.4
C-H	[CH2][Si](C)(C)C(C=C)CC(C=C)Oc1ccccc1 + hydrogen atom, [H]	101.2
C-O	C=CC([O])CC(C=C)[Si](C)(C)C + phenyl radical, [c]1ccccc1	101.8
C-H	C=[C]C(CC(C=C)Oc1ccccc1)[Si](C)(C)C + hydrogen atom, [H]	106.6
C-H	C=[C]C(CC(C=C)[Si](C)(C)C)Oc1ccccc1 + hydrogen atom, [H]	109.9
C-H	[CH]=CC(CC(C=C)[Si](C)(C)C)Oc1ccccc1 + hydrogen atom, [H]	111.0
C-H	[CH]=CC(CC(C=C)Oc1ccccc1)[Si](C)(C)C + hydrogen atom, [H]	111.4
C-H	C=CC(CC(C=C)[Si](C)(C)C)Oc1c[c]ccc1 + hydrogen atom, [H]	112.4
C-H	C=CC(CC(C=C)[Si](C)(C)C)Oc1[c]cccc1 + hydrogen atom, [H]	112.6
C-H	C=CC(CC(C=C)[Si](C)(C)C)Oc1cc[c]cc1 + hydrogen atom, [H]	113.2

**C=CC(CC(C=C)[Si](C)(C)C)c1ccccc1**

bond	radicals formed	enthalpy of homolysis (kcal/mol)
C-C	C=C[CH]c1ccccc1 + [CH2]C(C=C)[Si](C)(C)C	66.0
C-C	[CH2]C(C=C)c1ccccc1 + C=C[CH][Si](C)(C)C	75.0
C-Si	C=C[CH]CC(C=C)c1ccccc1 + C[Si](C)C	76.5
C-H	C=C[C](CC(C=C)[Si](C)(C)C)c1ccccc1 + hydrogen atom, [H]	79.9
C-H	C=C[C](CC(C=C)c1ccccc1)[Si](C)(C)C + hydrogen atom, [H]	85.4
C-C	vinyl radical, [CH]=C + C=CC(C[CH]c1ccccc1)[Si](C)(C)C	88.8
C-C	C=C[CH]CC(C=C)[Si](C)(C)C + phenyl radical, [c]1ccccc1	89.1
C-Si	C=CC(CC(C=C)[Si](C)C)c1ccccc1 + methyl radical, [CH3]	92.9
C-C	C=CC(C[CH][Si](C)(C)C)c1ccccc1 + vinyl radical, [CH]=C	97.2
C-H	C=CC([CH]C(C=C)[Si](C)(C)C)c1ccccc1 + hydrogen atom, [H]	98.6
C-H	[CH2][Si](C)(C)C(C=C)CC(C=C)c1ccccc1 + hydrogen atom, [H]	101.1
C-H	C=[C]C(CC(C=C)c1ccccc1)[Si](C)(C)C + hydrogen atom, [H]	106.7
C-H	C=[C]C(CC(C=C)[Si](C)(C)C)c1ccccc1 + hydrogen atom, [H]	107.4
C-H	[CH]=CC(CC(C=C)[Si](C)(C)C)c1ccccc1 + hydrogen atom, [H]	110.5
C-H	[CH]=CC(CC(C=C)c1ccccc1)[Si](C)(C)C + hydrogen atom, [H]	111.3
C-H	C=CC(CC(C=C)[Si](C)(C)C)c1[c]cccc1 + hydrogen atom, [H]	112.2
C-H	C=CC(CC(C=C)[Si](C)(C)C)c1c[c]ccc1 + hydrogen atom, [H]	112.4
C-H	C=CC(CC(C=C)[Si](C)(C)C)c1cc[c]cc1 + hydrogen atom, [H]	112.8

**C=CC(CC(C=C)c1ccc(Cl)cc1)B(O)O**

bond	radicals formed	enthalpy of homolysis (kcal/mol)
C-C	[CH2]C(C=C)B(O)O + C=C[CH]c1ccc(Cl)cc1	67.2
C-C	C=C[CH]B(O)O + [CH2]C(C=C)c1ccc(Cl)cc1	72.1
C-H	C=C[C](CC(C=C)B(O)O)c1ccc(Cl)cc1 + hydrogen atom, [H]	78.9
C-H	C=C[C](CC(C=C)c1ccc(Cl)cc1)B(O)O + hydrogen atom, [H]	81.8
C-C	C=CC(C[CH]c1ccc(Cl)cc1)B(O)O + vinyl radical, [CH]=C	88.1
C-B	C=C[CH]CC(C=C)c1ccc(Cl)cc1 + O[B]O	88.2
C-C	C=C[CH]CC(C=C)B(O)O + Clc1cc[c]cc1	88.5
C-C	vinyl radical, [CH]=C + C=CC(C[CH]B(O)O)c1ccc(Cl)cc1	94.7
C-Cl	C=CC(CC(C=C)c1cc[c]cc1)B(O)O + chlorine atom, [Cl]	96.7
C-H	C=CC([CH]C(C=C)c1ccc(Cl)cc1)B(O)O + hydrogen atom, [H]	99.8
C-H	C=[C]C(CC(C=C)c1ccc(Cl)cc1)B(O)O + hydrogen atom, [H]	107.0
C-H	C=[C]C(CC(C=C)B(O)O)c1ccc(Cl)cc1 + hydrogen atom, [H]	107.6
C-H	[CH]=CC(CC(C=C)c1ccc(Cl)cc1)B(O)O + hydrogen atom, [H]	110.7
C-H	[CH]=CC(CC(C=C)B(O)O)c1ccc(Cl)cc1 + hydrogen atom, [H]	112.1
O-H	C=CC(CC(C=C)c1ccc(Cl)cc1)B([O])O + hydrogen atom, [H]	112.8
C-H	C=CC(CC(C=C)c1[c]cc(Cl)cc1)B(O)O + hydrogen atom, [H]	113.0
C-H	C=CC(CC(C=C)c1c[c]c(Cl)cc1)B(O)O + hydrogen atom, [H]	113.7
B-O	C=CC([B]O)CC(C=C)c1ccc(Cl)cc1 + hydroxyl radical, [OH]	150.1